Electron affinities of radicals, calculated (isolated molecules, 298.15 K, from a machine-learned potential, ±0.02 eV):

radical: anion | electron affinity (eV)
C[C](N)C(=O)NC[N+](=O)[O-]: C[C-](N)C(=O)NC[N+](=O)[O-] | 1.369
CC[C](O)C(=O)OCCl: CC[C-](O)C(=O)OCCl | 1.630
O=C1OC(C2CC2)C[C]1Cc1ccccc1: O=C1OC(C2CC2)C[C-]1Cc1ccccc1 | 1.840
COC(CCC[O])(OC)OC(F)(F)F: COC(CCC[O-])(OC)OC(F)(F)F | 2.351
C#Cc1cccc(S([CH2])(=O)=O)n1: C#Cc1cccc(S([CH2-])(=O)=O)n1 | 2.478
[O]CCC1COOO1: [O-]CCC1COOO1 | 2.496
CCCNC(=O)[C](CCC)C(=O)O: CCCNC(=O)[C-](CCC)C(=O)O | 2.607
[CH2]C(=O)Nc1cccc(OCCCC(=O)n2ccnc2[N+](=O)[O-])c1: [CH2-]C(=O)Nc1cccc(OCCCC(=O)n2ccnc2[N+](=O)[O-])c1 | 2.613
[O]Cc1ncn[nH]1: [O-]Cc1ncn[nH]1 | 2.748
CCC([O])C(=O)OCCl: CCC([O-])C(=O)OCCl | 2.798
CC(=O)Nc1cccc(OCC[CH]C(=O)n2ccnc2[N+](=O)[O-])c1: CC(=O)Nc1cccc(OCC[CH-]C(=O)n2ccnc2[N+](=O)[O-])c1 | 3.065
CC(=O)[N]c1cccc(OCCCC(=O)n2ccnc2[N+](=O)[O-])c1: CC(=O)[N-]c1cccc(OCCCC(=O)n2ccnc2[N+](=O)[O-])c1 | 3.111
[C]#Cc1ccc(SC)cn1: [C-]#Cc1ccc(SC)cn1 | 3.411
OCC1=NC=N[N]1: OCc1ncn[n-]1 | 3.598
CC(N)C(=O)[N]C[N+](=O)[O-]: CC(N)C(=O)[N-]C[N+](=O)[O-] | 3.742
CCC[N]C(=O)C(CCC)C(=O)O: CCC[N-]C(=O)C(CCC)C(=O)O | 3.765
[C]#Cc1cccc(S(C)(=O)=O)n1: [C-]#Cc1cccc(S(C)(=O)=O)n1 | 3.880
CCCNC(=O)C(CCC)C([O])=O: CCCNC(=O)C(CCC)C(=O)[O-] | 4.061